## Electron affinities of radicals, calculated (gas phase, 298.15 K, ±0.5 kcal/mol)

radical: anion | electron affinity (kcal/mol)
COC(=O)c1cc(C[NH])[nH]n1: COC(=O)c1cc(C[NH-])[nH]n1 | 39.2
[CH2]C(=O)c1cc(C(=O)OC)[nH]n1: [CH2-]C(=O)c1cc(C(=O)OC)[nH]n1 | 46.8
COC(=O)c1cc(C[O])n[nH]1: COC(=O)c1cc(C[O-])n[nH]1 | 49.8
[CH2]C(=O)Nc1cc(C(=O)OC)n[nH]1: [CH2-]C(=O)Nc1cc(C(=O)OC)n[nH]1 | 56.9
COC(=O)c1cc([N]C(C)=O)[nH]n1: COC(=O)c1cc([N-]C(C)=O)[nH]n1 | 73.8
COC(=O)C1=N[N]C(NC(C)=O)=C1: COC(=O)c1cc(NC(C)=O)[n-]n1 | 76.9
COC(=O)C1=N[N]C(CN)=C1: COC(=O)c1cc(CN)[n-]n1 | 80.6
COC(=O)C1=CC(CO)=N[N]1: COC(=O)c1cc(CO)n[n-]1 | 85.1
COC(=O)C1=CC(C(C)=O)=N[N]1: COC(=O)c1cc(C(C)=O)n[n-]1 | 93.1